Effects of one substituent, calculated (gas phase, 298.15 K, from a machine-learned potential, ±0.5 kcal/mol)

**Bond dissociation enthalpy**

substituent	molecule	product	bond dissociation enthalpy (kcal/mol)
4-fluorophenyl	CC(C)(C)C(CO)Cc1ccc(F)cc1	CC(C)(C)[CH]CO + [CH2]c1ccc(F)cc1	75.5
isopropyl	CC(C)CC(CO)C(C)(C)C	[CH2]C(C)C + CC(C)(C)[CH]CO	84.7
hydroxy	CC(C)(C)C(CO)CO	CC(C)(C)[CH]CO + [CH2]O	84.9
aminomethyl	CC(C)(C)C(CO)CCN	CC(C)(C)[CH]CO + [CH2]CN	86.0
chloromethyl	CC(C)(C)C(CO)CCCl	CC(C)(C)[CH]CO + [CH2]CCl	86.2
H	CC(CO)C(C)(C)C	[CH3] + CC(C)(C)[CH]CO	87.0
trifluoromethyl	CC(C)(C)C(CO)CC(F)(F)F	CC(C)(C)[CH]CO + [CH2]C(F)(F)F	89.3

substituent	molecule	product	bond dissociation enthalpy (kcal/mol)
isopropenyl	C=C(C)CC(=O)CCCO	[CH2]C(=C)C + O=[C]CCCO	70.9
4-methoxyphenyl	COc1ccc(CC(=O)CCCO)cc1	[CH2]c1ccc(OC)cc1 + O=[C]CCCO	72.5
4-(trifluoromethyl)phenyl	O=C(CCCO)Cc1ccc(C(F)(F)F)cc1	O=[C]CCCO + [CH2]c1ccc(C(F)(F)F)cc1	72.5
4-methylphenyl	Cc1ccc(CC(=O)CCCO)cc1	[CH2]c1ccc(C)cc1 + O=[C]CCCO	73.4
acetoxy	CC(=O)OCC(=O)CCCO	[CH2]OC(C)=O + O=[C]CCCO	82.1
cyclobutyl	O=C(CCCO)CC1CCC1	O=[C]CCCO + [CH2]C1CCC1	84.1
H	CC(=O)CCCO	[CH3] + O=[C]CCCO	85.4
methylsulfonyl	CS(=O)(=O)CC(=O)CCCO	[CH2]S(C)(=O)=O + O=[C]CCCO	87.1

**Proton affinity**

substituent	molecule	product	proton affinity (kcal/mol)
cyano	CC(C)(C)c1nc2ccc(C#N)cc2[nH]1	CC(C)(C)c1[nH]c2cc(C#N)ccc2[nH+]1	225.6
methylsulfonyl	CC(C)(C)c1nc2ccc(S(C)(=O)=O)cc2[nH]1	CC(C)(C)c1[nH]c2cc(S(C)(=O)=O)ccc2[nH+]1	227.6
trifluoromethyl	CC(C)(C)c1nc2ccc(C(F)(F)F)cc2[nH]1	CC(C)(C)c1[nH]c2cc(C(F)(F)F)ccc2[nH+]1	228.5
formyl	CC(C)(C)c1nc2ccc(C=O)cc2[nH]1	CC(C)(C)c1[nH]c2cc(C=O)ccc2[nH+]1	229.5
fluoro	CC(C)(C)c1nc2ccc(F)cc2[nH]1	CC(C)(C)c1[nH]c2cc(F)ccc2[nH+]1	231.8
carbamoyl	CC(C)(C)c1nc2ccc(C(N)=O)cc2[nH]1	CC(C)(C)c1[nH]c2cc(C(N)=O)ccc2[nH+]1	232.0
ethynyl	C#Cc1ccc2nc(C(C)(C)C)[nH]c2c1	C#Cc1ccc2[nH+]c(C(C)(C)C)[nH]c2c1	233.1
mercapto	CC(C)(C)c1nc2ccc(S)cc2[nH]1	CC(C)(C)c1[nH]c2cc(S)ccc2[nH+]1	234.1
acetoxy	CC(=O)Oc1ccc2nc(C(C)(C)C)[nH]c2c1	CC(=O)Oc1ccc2[nH+]c(C(C)(C)C)[nH]c2c1	235.4
methyl	Cc1ccc2nc(C(C)(C)C)[nH]c2c1	Cc1ccc2[nH+]c(C(C)(C)C)[nH]c2c1	237.1
tert-butyl	CC(C)(C)c1ccc2nc(C(C)(C)C)[nH]c2c1	CC(C)(C)c1ccc2[nH+]c(C(C)(C)C)[nH]c2c1	238.0
amino	CC(C)(C)c1nc2ccc(N)cc2[nH]1	CC(C)(C)c1[nH]c2cc(N)ccc2[nH+]1	239.4